**Calculated conformers (gas phase, atoms numbered as in the SMILES, hydrogens last, machine-learned potential, ±0.4 kJ/mol)**

CC[C@@H](Cc1nnn(C(C)=O)n1)OC

| conformer | shape | ΔE (kJ/mol) |
| --- | --- | --- |
| 1 | C1-C2-C3-C4 175°; C2-C3-C4-C5 70°; C3-C4-C5-N6 93°; N7-N8-C9-C10 -2°; C2-C3-O13-C14 169° | 0.00 |
| 2 | C1-C2-C3-C4 174°; C2-C3-C4-C5 -70°; C3-C4-C5-N6 -69°; N7-N8-C9-C10 -1°; C2-C3-O13-C14 155° | 0.47 |
| 3 | C1-C2-C3-C4 58°; C2-C3-C4-C5 66°; C3-C4-C5-N6 -81°; N7-N8-C9-C10 1°; C2-C3-O13-C14 170° | 0.50 |
| 4 | C1-C2-C3-C4 -61°; C2-C3-C4-C5 -175°; C3-C4-C5-N6 49°; N7-N8-C9-C10 -2°; C2-C3-O13-C14 77° | 1.97 |
| 5 | C1-C2-C3-C4 174°; C2-C3-C4-C5 -69°; C3-C4-C5-N6 -67°; N7-N8-C9-C10 179°; C2-C3-O13-C14 154° | 2.59 |

CC[C@@](F)(CNN)C(=O)n1ncnn1

| conformer | shape | ΔE (kJ/mol) |
| --- | --- | --- |
| 1 | C1-C2-C3-F4 63°; C2-C3-C5-N6 172°; C3-C5-N6-N7 -178°; C5-N6-N7-H23 -89°; C2-C3-C8-O9 112° | 0.00 |
| 2 | C1-C2-C3-F4 64°; C2-C3-C5-N6 -180°; C3-C5-N6-N7 -76°; C5-N6-N7-H23 -87°; C2-C3-C8-O9 115° | 1.28 |
| 3 | C1-C2-C3-F4 -63°; C2-C3-C5-N6 168°; C3-C5-N6-N7 -178°; C5-N6-N7-H23 -88°; C2-C3-C8-O9 109° | 5.77 |
| 4 | C1-C2-C3-F4 -60°; C2-C3-C5-N6 66°; C3-C5-N6-N7 77°; C5-N6-N7-H23 86°; C2-C3-C8-O9 -11° | 7.01 |
| 5 | C1-C2-C3-F4 56°; C2-C3-C5-N6 170°; C3-C5-N6-N7 86°; C5-N6-N7-H23 -80°; C2-C3-C8-O9 -44° | 12.92 |

CCC(F)(F)[C@@]1(F)[C@@H](OC)[C@]1(C)N

| conformer | shape | ΔE (kJ/mol) |
| --- | --- | --- |
| 1 | C1-C2-C3-F4 179°; C2-C3-C6-F7 51°; C6-C8-O9-C10 -88°; C8-C11-N13-H26 -44° | 0.00 |
| 2 | C1-C2-C3-F4 65°; C2-C3-C6-F7 -50°; C6-C8-O9-C10 155°; C8-C11-N13-H26 -41° | 0.18 |
| 3 | C1-C2-C3-F4 57°; C2-C3-C6-F7 -62°; C6-C8-O9-C10 156°; C8-C11-N13-H26 -41° | 1.72 |
| 4 | C1-C2-C3-F4 179°; C2-C3-C6-F7 48°; C6-C8-O9-C10 157°; C8-C11-N13-H26 -41° | 4.32 |
| 5 | C1-C2-C3-F4 -179°; C2-C3-C6-F7 -49°; C6-C8-O9-C10 156°; C8-C11-N13-H26 -139° | 4.41 |